**Electron affinities of radicals, calculated (gas phase, 298.15 K, ±2 kJ/mol)**

radical: anion; electron affinity (kJ/mol)
- CC(=O)[C](O)c1cccs1: CC(=O)[C-](O)c1cccs1; 164
- [CH2]C(=O)OC(C=C)c1ccc(C)cc1: C=CC(OC([CH2-])=O)c1ccc(C)cc1; 187
- CSc1ccc(-c2ccc([NH])cc2)o1: CSc1ccc(-c2ccc([NH-])cc2)o1; 191
- CC(=O)OCC(O)[CH]C(N)=O: CC(=O)OCC(O)[CH-]C(N)=O; 208
- [CH2]C(=O)C(O)c1cccs1: [CH2-]C(=O)C(O)c1cccs1; 238
- CC(C)(C)c1cccc(OC[S])c1: CC(C)(C)c1cccc(OC[S-])c1; 248
- [CH2]C(=O)OCC(O)CC(N)=O: [CH2-]C(=O)OCC(O)CC(N)=O; 251
- [CH2]S(=O)(=O)c1cnccc1C(C)=O: [CH2-]S(=O)(=O)c1cnccc1C(C)=O; 265
- CC(=O)C([O])c1cccs1: CC(=O)C([O-])c1cccs1; 266
- [CH2]C(=O)c1ccncc1S(C)(=O)=O: [CH2-]C(=O)c1ccncc1S(C)(=O)=O; 268
- CC(=O)OCC([O])CC(N)=O: CC(=O)OCC([O-])CC(N)=O; 301
- CN(C)CNS(=O)(=O)[CH]C(=O)O: CN(C)CNS(=O)(=O)[CH-]C(=O)O; 310
- CC(=O)OCC(O)CC([NH])=O: CC(=O)OCC(O)CC([NH-])=O; 320
- CN(C)C[N]S(=O)(=O)CC(=O)O: CN(C)C[N-]S(=O)(=O)CC(=O)O; 367
- Cc1nc(SC2(C([NH])=O)CCC(OC(F)(F)F)C(O)S2)cs1: Cc1nc(SC2(C([NH-])=O)CCC(OC(F)(F)F)C(O)S2)cs1; 369
- [C]#Cc1ncc(C#N)cn1: [C-]#Cc1ncc(C#N)cn1; 389
- CN(C)CNS(=O)(=O)CC([O])=O: CN(C)CNS(=O)(=O)CC(=O)[O-]; 431